## Calculated vibrations (gas phase, harmonic)

### O=C(O)[C@H]1CC[C@@H](/C=N\O)C1, C7H11NO3

Frequencies (harmonic, cm-1): 14, 36, 51, 152, 195, 235, 253, 312, 359, 410, 431, 539, 579, 588, 611, 675, 740, 766, 812, 857, 881, 908, 920, 940, 970, 988, 1037, 1043, 1108, 1125, 1166, 1180, 1204, 1241, 1266, 1304, 1314, 1320, 1332, 1336, 1348, 1364, 1406, 1430, 1490, 1499, 1510, 1712, 1805, 3051, 3056, 3071, 3098, 3107, 3116, 3120, 3129, 3167, 3767, 3848
Zero-point energy: 114.8 kcal/mol
Entropy at 298.15 K (vibrations below 60 cm^-1 counted as 60): 426.7 J/(mol K)
Rotational constants (GHz): 2.505, 0.619, 0.564

### O=C(O)[C@H]1CC[C@H](CC(F)(F)F)[C@@]1(O)Oc1ccnnn1, C11H12F3N3O4

Frequencies (harmonic, cm-1): 22, 41, 41, 54, 68, 72, 92, 126, 143, 154, 166, 217, 251, 277, 288, 317, 341, 360, 382, 405, 435, 451, 514, 543, 563, 581, 618, 628, 637, 646, 657, 681, 712, 738, 771, 787, 795, 829, 860, 863, 877, 885, 923, 968, 984, 1008, 1017, 1019, 1051, 1055, 1076, 1080, 1122, 1141, 1155, 1165, 1172, 1172, 1204, 1216, 1254, 1280, 1288, 1292, 1308, 1314, 1332, 1342, 1348, 1365, 1385, 1419, 1428, 1455, 1474, 1484, 1487, 1511, 1585, 1619, 1812, 3075, 3077, 3086, 3090, 3124, 3131, 3137, 3147, 3208, 3230, 3681, 3761
Zero-point energy: 152.9 kcal/mol
Entropy at 298.15 K (vibrations below 60 cm^-1 counted as 60): 585.9 J/(mol K)
Rotational constants (GHz): 0.521, 0.196, 0.171

### O=C(O)[C@H]1CC[C@@H](CC(F)(F)F)[C@]1(O)Oc1ccnnn1, C11H12F3N3O4

Frequencies (harmonic, cm-1): 21, 39, 50, 52, 69, 91, 100, 116, 157, 166, 197, 209, 237, 274, 301, 303, 342, 361, 379, 390, 434, 473, 527, 543, 562, 569, 604, 616, 624, 635, 660, 671, 724, 730, 767, 781, 796, 855, 860, 864, 885, 899, 931, 975, 993, 1002, 1007, 1021, 1048, 1053, 1056, 1083, 1108, 1135, 1158, 1171, 1178, 1183, 1214, 1241, 1270, 1283, 1286, 1297, 1303, 1313, 1338, 1345, 1346, 1362, 1388, 1436, 1440, 1464, 1483, 1492, 1498, 1511, 1587, 1616, 1785, 3054, 3070, 3076, 3081, 3112, 3125, 3139, 3141, 3207, 3230, 3576, 3757
Zero-point energy: 152.8 kcal/mol
Entropy at 298.15 K (vibrations below 60 cm^-1 counted as 60): 582.6 J/(mol K)
Rotational constants (GHz): 0.510, 0.199, 0.156

### O=C(O)[C@H]1CC[C@@H](CC(F)(F)F)[C@@]1(O)Oc1ccnnn1, C11H12F3N3O4

Frequencies (harmonic, cm-1): 26, 37, 49, 64, 69, 84, 101, 110, 147, 158, 169, 196, 238, 258, 278, 313, 358, 366, 381, 409, 442, 501, 520, 541, 550, 561, 594, 627, 640, 646, 647, 668, 682, 713, 754, 793, 799, 812, 853, 859, 876, 918, 923, 973, 1002, 1006, 1022, 1036, 1041, 1059, 1075, 1081, 1101, 1139, 1154, 1172, 1177, 1191, 1207, 1256, 1262, 1286, 1289, 1297, 1304, 1311, 1330, 1344, 1347, 1366, 1382, 1419, 1441, 1454, 1475, 1487, 1498, 1520, 1585, 1619, 1805, 3063, 3074, 3078, 3083, 3092, 3124, 3136, 3141, 3210, 3232, 3643, 3761
Zero-point energy: 152.8 kcal/mol
Entropy at 298.15 K (vibrations below 60 cm^-1 counted as 60): 585.4 J/(mol K)
Rotational constants (GHz): 0.560, 0.192, 0.167